# Calculated tautomeric equilibria (isolated molecules, 298.15 K, ±0.013 eV)

tautomer A	tautomer B	ΔH (A to B) (eV)	ΔG (A to B) (eV)
COC(=O)C(O)Cl	COC(O)C(=O)Cl	0.485	0.468
COC(=O)C(O)Cl	COC(O)=C(O)Cl	1.372	1.350
NC(=O)C(O)Cl	NC(O)C(=O)Cl	0.517	0.506
NC(=O)C(O)Cl	N=C(O)C(O)Cl	0.666	0.665
NC(=O)C(O)Cl	NC(O)=C(O)Cl	1.149	1.141
O=C(O)C(O)Cl	OC(O)=C(O)Cl	1.207	1.181
O=C(O)C(O)Cl	O=C(Cl)C(O)O	0.459	0.441
O=[N+]([O-])C(O)Cl	[O-][N+](O)=C(O)Cl	0.632	0.629